**Calculated conformers (isolated molecules, atoms numbered as in the SMILES, hydrogens last, from a machine-learned potential, ±0.4 kJ/mol)**

**O=C(O)c1cccnc1 (3-carboxypyridine)**

{"conformer": "1", "shape": "O1-C2-O3-H10 0°; O1-C2-C4-C5 0°", "delta_e_kj_per_mol": 0.00}
{"conformer": "2", "shape": "O1-C2-O3-H10 0°; O1-C2-C4-C5 179°", "delta_e_kj_per_mol": 1.13}
{"conformer": "3", "shape": "O1-C2-O3-H10 -174°; O1-C2-C4-C5 16°", "delta_e_kj_per_mol": 25.62}

**C#CCC[P@@H]c1ccc(Cl)cc1**

{"conformer": "1", "shape": "C2-C3-C4-P5 -62°; C3-C4-P5-C6 -46°; C4-P5-C6-C7 90°", "delta_e_kj_per_mol": 0.00}
{"conformer": "2", "shape": "C2-C3-C4-P5 179°; C3-C4-P5-C6 -51°; C4-P5-C6-C7 -77°", "delta_e_kj_per_mol": 3.37}
{"conformer": "3", "shape": "C2-C3-C4-P5 58°; C3-C4-P5-C6 64°; C4-P5-C6-C7 75°", "delta_e_kj_per_mol": 5.88}
{"conformer": "4", "shape": "C2-C3-C4-P5 65°; C3-C4-P5-C6 -176°; C4-P5-C6-C7 78°", "delta_e_kj_per_mol": 6.09}
{"conformer": "5", "shape": "C2-C3-C4-P5 -178°; C3-C4-P5-C6 -171°; C4-P5-C6-C7 72°", "delta_e_kj_per_mol": 7.02}